**Bond dissociation enthalpy by substituent, computed (isolated molecules, 298.15 K, from a machine-learned potential, ±2 kJ/mol)**

| substituent | molecule | product | bond dissociation enthalpy (kJ/mol) |
| --- | --- | --- | --- |
| methyl | CCC(N)CCc1ccccc1 | CCC([NH])CCc1ccccc1 + [H] | 420 |
| carbamoyl | NC(=O)CC(N)CCc1ccccc1 | [NH]C(CCc1ccccc1)CC(N)=O + [H] | 420 |
| phenyl | NC(CCc1ccccc1)Cc1ccccc1 | [NH]C(CCc1ccccc1)Cc1ccccc1 + [H] | 420 |
| formyl | NC(CC=O)CCc1ccccc1 | [NH]C(CC=O)CCc1ccccc1 + [H] | 420 |
| fluoro | NC(CF)CCc1ccccc1 | [NH]C(CF)CCc1ccccc1 + [H] | 425 |